Computed vibrations (isolated molecules, harmonic)

C=C[C@@H](N/C=C/C1CCC1)B(O)O, C9H16BNO2

Vibrational wavenumbers, cm⁻¹: 37, 50, 56, 72, 99, 111, 145, 180, 232, 245, 267, 333, 382, 416, 430, 454, 490, 533, 566, 609, 633, 643, 666, 694, 782, 809, 820, 869, 912, 928, 936, 940, 945, 964, 996, 1024, 1031, 1036, 1049, 1069, 1113, 1140, 1194, 1200, 1219, 1227, 1252, 1253, 1254, 1267, 1281, 1302, 1309, 1318, 1338, 1384, 1409, 1444, 1456, 1480, 1490, 1516, 1522, 1676, 1716, 2906, 3041, 3050, 3055, 3065, 3109, 3113, 3129, 3135, 3157, 3158, 3161, 3234, 3614, 3808, 3858
Zero-point energy: 155.5 kcal/mol
Entropy at 298.15 K (vibrations below 60 cm^-1 counted as 60): 498.6 J/(mol K)
Rotational constants (GHz): 1.678, 0.318, 0.288

C#CCC(=C)/C=C\OC(F)(F)F, C8H7F3O

Vibrational wavenumbers, cm⁻¹: 12, 40, 78, 89, 108, 159, 200, 286, 327, 336, 396, 436, 442, 530, 550, 591, 625, 645, 656, 658, 709, 773, 785, 837, 915, 923, 941, 963, 988, 996, 1092, 1213, 1254, 1260, 1271, 1299, 1321, 1383, 1428, 1461, 1473, 1659, 1721, 2180, 3054, 3088, 3158, 3184, 3229, 3255, 3464
Zero-point energy: 83.5 kcal/mol
Entropy at 298.15 K (vibrations below 60 cm^-1 counted as 60): 456.1 J/(mol K)
Rotational constants (GHz): 1.800, 0.440, 0.378

O=c1ccocc1, C5H4O2

Vibrational wavenumbers, cm⁻¹: 153, 398, 434, 455, 500, 644, 733, 816, 822, 862, 938, 968, 973, 1026, 1042, 1216, 1245, 1348, 1429, 1445, 1617, 1674, 1735, 3221, 3222, 3240, 3242
Zero-point energy: 50.6 kcal/mol
Entropy at 298.15 K (vibrations below 60 cm^-1 counted as 60): 304.3 J/(mol K)
Rotational constants (GHz): 5.918, 2.728, 1.867

O=C1N[C@@H](Cl)[C@H]1[SiH3], C3H6ClNOSi

Vibrational wavenumbers, cm⁻¹: 59, 129, 139, 179, 307, 373, 408, 472, 564, 590, 652, 696, 796, 860, 927, 936, 958, 967, 1014, 1049, 1143, 1166, 1195, 1293, 1311, 1380, 1865, 2268, 2274, 2286, 3089, 3135, 3627
Zero-point energy: 54.5 kcal/mol
Entropy at 298.15 K (vibrations below 60 cm^-1 counted as 60): 372.5 J/(mol K)
Rotational constants (GHz): 2.246, 1.618, 1.044